Computed bond dissociation enthalpy by substituent (isolated molecules, 298.15 K, machine-learned potential, ±0.5 kcal/mol)

substituent,molecule,product,bond dissociation enthalpy (kcal/mol)
carbamoyl,NCCCCCCC(N)=O,NCCCC[CH]CC(N)=O + [H],96.8
chloro,NCCCCCCCl,NCCCC[CH]CCl + [H],97.9
hydroxy,NCCCCCCO,NCCCC[CH]CO + [H],98.8
methyl,CCCCCCCN,CC[CH]CCCCN + [H],98.9
nitro,NCCCCCC[N+](=O)[O-],NCCCC[CH]C[N+](=O)[O-] + [H],98.9
carboxy,NCCCCCCC(=O)O,NCCCC[CH]CC(=O)O + [H],99.4
cyano,N#CCCCCCCN,N#CC[CH]CCCCN + [H],99.6
acetoxy,CC(=O)OCCCCCCN,CC(=O)OC[CH]CCCCN + [H],99.7